Vibrations (calculated, isolated molecules, harmonic):

N#CC[C@@H](O)CCF, C5H8FNO:

Harmonic vibrations (cm^-1): 57, 87, 132, 180, 253, 306, 368, 375, 442, 468, 508, 572, 813, 882, 947, 956, 974, 1063, 1086, 1127, 1138, 1221, 1266, 1284, 1292, 1338, 1361, 1410, 1426, 1459, 1469, 1480, 1523, 2299, 2994, 3042, 3068, 3073, 3096, 3126, 3131, 3824
Zero-point energy: 340.4 kJ/mol
Entropy at 298.15 K (vibrations below 60 cm^-1 counted as 60): 383.0 J/(mol K)
Rotational constants (GHz): 3.952, 1.106, 0.907

C=C[C@@H]([SiH3])OC/C=C\CO, C7H14O2Si:

Harmonic vibrations (cm^-1): 27, 34, 72, 96, 119, 141, 179, 199, 247, 252, 322, 358, 364, 486, 556, 577, 613, 658, 680, 687, 789, 835, 843, 922, 936, 942, 955, 960, 963, 980, 985, 1021, 1024, 1065, 1091, 1141, 1149, 1236, 1249, 1262, 1301, 1318, 1331, 1395, 1403, 1430, 1458, 1464, 1495, 1502, 1680, 1704, 2254, 2262, 2266, 2967, 2996, 3054, 3070, 3122, 3135, 3141, 3151, 3165, 3238, 3700
Zero-point energy: 514.5 kJ/mol
Entropy at 298.15 K (vibrations below 60 cm^-1 counted as 60): 464.1 J/(mol K)
Rotational constants (GHz): 1.515, 0.752, 0.589

CC(=O)N[C@@H](OB(O/C=N/O)c1nnnn1C(F)(F)F)C(C)(C)C, C10H16BF3N6O4:

Harmonic vibrations (cm^-1): 4, 12, 18, 34, 36, 48, 53, 60, 68, 75, 99, 127, 131, 140, 144, 176, 197, 214, 245, 252, 252, 259, 291, 309, 311, 331, 353, 380, 387, 390, 401, 413, 423, 443, 477, 515, 534, 570, 585, 610, 628, 629, 647, 655, 716, 744, 756, 786, 801, 916, 937, 954, 959, 965, 968, 986, 995, 1005, 1016, 1046, 1059, 1064, 1069, 1094, 1136, 1148, 1164, 1240, 1254, 1266, 1272, 1274, 1286, 1297, 1310, 1339, 1344, 1368, 1394, 1404, 1406, 1412, 1424, 1434, 1438, 1471, 1480, 1488, 1494, 1495, 1497, 1512, 1517, 1530, 1541, 1547, 1700, 1753, 3029, 3033, 3039, 3057, 3099, 3108, 3115, 3119, 3124, 3128, 3133, 3149, 3168, 3215, 3640, 3848
Zero-point energy: 780.0 kJ/mol
Entropy at 298.15 K (vibrations below 60 cm^-1 counted as 60): 720.3 J/(mol K)
Rotational constants (GHz): 0.333, 0.160, 0.147

COC(=O)CS(=O)(=O)NCC(C)(C)C, C8H17NO4S:

Harmonic vibrations (cm^-1): 18, 29, 38, 75, 88, 121, 155, 178, 187, 200, 225, 263, 271, 288, 294, 316, 328, 337, 385, 402, 408, 455, 500, 529, 536, 630, 673, 747, 764, 803, 875, 898, 930, 946, 954, 956, 964, 973, 1041, 1054, 1084, 1112, 1139, 1186, 1200, 1220, 1233, 1252, 1256, 1299, 1333, 1346, 1391, 1402, 1405, 1406, 1433, 1449, 1474, 1482, 1486, 1491, 1495, 1498, 1502, 1506, 1513, 1518, 1529, 1779, 3005, 3024, 3026, 3033, 3072, 3088, 3098, 3100, 3103, 3106, 3107, 3111, 3123, 3157, 3163, 3191, 3548
Zero-point energy: 683.7 kJ/mol
Entropy at 298.15 K (vibrations below 60 cm^-1 counted as 60): 538.8 J/(mol K)
Rotational constants (GHz): 1.024, 0.347, 0.296

C=C[C@@H]1COCN[C@@H](C(C)=O)[C@H]1CN, C10H18N2O2:

Harmonic vibrations (cm^-1): 54, 74, 75, 96, 105, 145, 161, 181, 200, 227, 245, 265, 288, 325, 341, 379, 409, 417, 472, 517, 576, 616, 669, 689, 740, 760, 793, 840, 903, 914, 924, 934, 939, 968, 1004, 1010, 1030, 1036, 1055, 1088, 1110, 1124, 1133, 1161, 1171, 1191, 1217, 1219, 1266, 1279, 1292, 1303, 1317, 1335, 1340, 1357, 1370, 1385, 1396, 1399, 1423, 1428, 1466, 1474, 1486, 1487, 1499, 1519, 1540, 1661, 1687, 1764, 2959, 2976, 2982, 3023, 3027, 3045, 3046, 3058, 3100, 3102, 3118, 3138, 3155, 3162, 3231, 3504, 3517, 3592
Zero-point energy: 735.7 kJ/mol
Entropy at 298.15 K (vibrations below 60 cm^-1 counted as 60): 504.5 J/(mol K)
Rotational constants (GHz): 0.796, 0.584, 0.471

C=C[C@@H]1COCN[C@H](C(C)=O)[C@@H]1CN, C10H18N2O2:

Harmonic vibrations (cm^-1): 49, 66, 89, 117, 121, 163, 173, 202, 210, 257, 275, 283, 301, 345, 366, 385, 398, 432, 482, 508, 563, 600, 631, 649, 696, 735, 826, 837, 893, 922, 933, 941, 962, 983, 989, 1016, 1027, 1033, 1059, 1088, 1102, 1121, 1148, 1158, 1174, 1197, 1217, 1236, 1272, 1278, 1289, 1307, 1327, 1328, 1351, 1356, 1369, 1390, 1395, 1406, 1432, 1438, 1463, 1465, 1477, 1498, 1504, 1520, 1530, 1657, 1690, 1758, 3002, 3013, 3016, 3022, 3037, 3045, 3055, 3072, 3085, 3088, 3130, 3135, 3145, 3165, 3235, 3497, 3583, 3585
Zero-point energy: 737.9 kJ/mol
Entropy at 298.15 K (vibrations below 60 cm^-1 counted as 60): 495.7 J/(mol K)
Rotational constants (GHz): 0.933, 0.556, 0.433